# Enthalpies of isomers (computed, gas phase, 298.15 K)

## C15H17N3O3S2 (±1.4 kJ/mol)

isomer: ΔH relative to the lowest isomer listed (kJ/mol)
- NC(=O)[C@H]1CN[C@H]2CC[C@H](S(=O)(=O)c3nsc4ccccc34)[C@H]21: 0.0
- NC(=O)[C@H]1CN[C@@H]2CC[C@H](S(=O)(=O)c3nsc4ccccc34)[C@H]21: 32.4
- NC(=O)[C@H]1CN[C@H]2CC[C@@H](S(=O)(=O)c3nsc4ccccc34)[C@@H]21: 39.8
- NC(=O)[C@H]1CN[C@H]2CC[C@H](S(=O)(=O)c3nsc4ccccc34)[C@@H]21: 40.6

## C7H8BrNS (±0.8 kJ/mol)

- C=C[C@H](Br)S/C=C/CC#N: 0.0
- C=C[C@H](Br)S/C=C\CC#N: 1.0

## C7H7NOS (±0.8 kJ/mol)

- O/C=C\C=N\c1cccs1: 0.0
- O/C=C/C=N/c1cccs1: 27.7
- O/C=C/C=N\c1cccs1: 41.9
- O/C=C\C=N/c1cccs1: 45.7

## C14H11N3S2 (±1.2 kJ/mol)

- CSc1cccc2c(/C=C/c3cnsn3)ccnc12: 0.0
- CSc1cccc2c(/C=C\c3cnsn3)ccnc12: 7.5

## C15H12N4OS (±4 kJ/mol)

- CSc1cc2ccc(NC(=O)c3cccnc3)nc2cn1: 0.0
- O=C(Nc1ccccn1)c1ccccc1Nc1ccns1: 16.5
- COc1c2ncncc2nn1C#Cc1cccc(SC)c1: 394.1

## C12H14O3 (±1 kJ/mol)

- COc1cccc(/C=C/COC(C)=O)c1: 0.0
- COc1cccc(/C=C\COC(C)=O)c1: 5.6

## C13H21ClN2S2 (±1.2 kJ/mol)

- CC(C)(c1c[nH]c(Cl)c1)[C@H](N)S[C@H]1CCCSC1: 0.0
- CC(C)(c1c[nH]c(Cl)c1)[C@H](N)S[C@@H]1CCCSC1: 3.8

## C8H16NP (±1.9 kJ/mol)

- CP(C)CC(=N)C1CCC1: 0.0
- CN(C)/C=C/C=C/P(C)C: 27.4
- CN(C)C=C=CCP(C)C: 105.9
- CN(C)CC=C=CP(C)C: 107.8